Bond strengths, computed (gas phase, 298.15 K, ±0.6 kcal/mol):

**CCOC(=O)NCC#N**

bond: radicals formed, bond dissociation enthalpy (kcal/mol)
C-C: [CH2]NC(=O)OCC + [C]#N, 110.5
N-H: CCOC(=O)[N]CC#N + [H], 109.1
C-H: [CH2]COC(=O)NCC#N + [H], 103.0
C-N: CCO[C]=O + N#CC[NH], 101.2
C-O: CC[O] + N#CCN[C]=O, 101.0
C-H: C[CH]OC(=O)NCC#N + [H], 98.3
C-O: [CH2]C + N#CCNC([O])=O, 91.8
C-C: [CH3] + [CH2]OC(=O)NCC#N, 90.9
C-N: CCOC([NH])=O + [CH2]C#N, 85.3
C-H: CCOC(=O)N[CH]C#N + [H], 84.6

**Sc1nc(Br)cc(-c2ccccc2)n1**

C-C: Sc1n[c]cc(Br)n1 + [c]1ccccc1, 115.6
C-H: Sc1nc(Br)[c]c(-c2ccccc2)n1 + [H], 114.8
C-H: Sc1nc(Br)cc(-c2cc[c]cc2)n1 + [H], 113.0
C-H: Sc1nc(Br)cc(-c2c[c]ccc2)n1 + [H], 112.9
C-H: Sc1nc(Br)cc(-c2[c]cccc2)n1 + [H], 111.7
S-H: [S]c1nc(Br)cc(-c2ccccc2)n1 + [H], 89.7
C-S: [SH] + Brc1cc(-c2ccccc2)n[c]n1, 87.6
C-Br: Sc1n[c]cc(-c2ccccc2)n1 + [Br], 77.4

**N#CCC(=O)CCc1ccccc1**

C-H: N#CCC(=O)CCc1cc[c]cc1 + [H], 113.1
C-C: [C]#N + [CH2]C(=O)CCc1ccccc1, 113.1
C-H: N#CCC(=O)CCc1c[c]ccc1 + [H], 112.8
C-H: N#CCC(=O)CCc1[c]cccc1 + [H], 112.7
C-C: [CH2]CC(=O)CC#N + [c]1ccccc1, 103.2
C-H: N#CCC(=O)[CH]Cc1ccccc1 + [H], 91.1
C-H: N#C[CH]C(=O)CCc1ccccc1 + [H], 89.3
C-H: N#CCC(=O)C[CH]c1ccccc1 + [H], 88.1
C-C: N#CC[C]=O + [CH2]Cc1ccccc1, 87.7
C-C: [CH2]C#N + O=[C]CCc1ccccc1, 75.2
C-C: [CH2]C(=O)CC#N + [CH2]c1ccccc1, 72.0